Bonds broken and formed (calculated, gas phase, 298.15 K, bond dissociation enthalpies in kJ/mol, ±2 kJ/mol)

C#Cc1cncc(C(C)(C)C)c1 + methane (C) -> propyne (C#CC) + 3-tert-butylpyridine (CC(C)(C)c1cccnc1): ΔH 22.8 kJ/mol
  broken: C-C in C#Cc1cncc(C(C)(C)C)c1 584.4, C-H in methane (C) 438.0
  formed: C-C in propyne (C#CC) 528.0, C-H in 3-tert-butylpyridine (CC(C)(C)c1cccnc1) 471.6

N#CC=CC=CCl + water (O) -> N#CC=CC=CO + hydrogen chloride (Cl): ΔH -2.1 kJ/mol
  broken: C-Cl in N#CC=CC=CCl 400.4, O-H in water (O) 496.4
  formed: C-O in N#CC=CC=CO 467.8, Cl-H in hydrogen chloride (Cl) 431.1